Conformers (computed, gas phase, atoms numbered as in the SMILES, hydrogens last, from a machine-learned potential, ±0.1 kcal/mol):

**Nc1ccc([C@@H](O)/C=C\C(=O)[N+](=O)[O-])cc1**

conformer: shape, ΔE (kcal/mol)
- 1: H17-N1-C2-C3 157°; C4-C5-C6-O7 135°; C5-C6-O7-H22 -52°; C5-C6-C8-C9 92°; C8-C9-C10-O11 -8°, 0.00
- 2: H17-N1-C2-C3 -27°; C4-C5-C6-O7 -46°; C5-C6-O7-H22 -53°; C5-C6-C8-C9 91°; C8-C9-C10-O11 -5°, 0.01
- 3: H17-N1-C2-C3 26°; C4-C5-C6-O7 136°; C5-C6-O7-H22 -52°; C5-C6-C8-C9 92°; C8-C9-C10-O11 -7°, 0.03
- 4: H17-N1-C2-C3 158°; C4-C5-C6-O7 -43°; C5-C6-O7-H22 -53°; C5-C6-C8-C9 93°; C8-C9-C10-O11 -7°, 0.09

**Nc1ccc([C@@H](O)/C=C/C=O)cc1**

- 1: H14-N1-C2-C3 158°; C4-C5-C6-O7 122°; C5-C6-O7-H19 -45°; C5-C6-C8-C9 -119°; C8-C9-C10-O11 180°, 0.00
- 2: H14-N1-C2-C3 157°; C4-C5-C6-O7 132°; C5-C6-O7-H19 -51°; C5-C6-C8-C9 15°; C8-C9-C10-O11 -180°, 0.69
- 3: H14-N1-C2-C3 157°; C4-C5-C6-O7 139°; C5-C6-O7-H19 -48°; C5-C6-C8-C9 110°; C8-C9-C10-O11 180°, 0.87
- 4: H14-N1-C2-C3 27°; C4-C5-C6-O7 -25°; C5-C6-O7-H19 177°; C5-C6-C8-C9 119°; C8-C9-C10-O11 -179°, 1.18
- 5: H14-N1-C2-C3 157°; C4-C5-C6-O7 122°; C5-C6-O7-H19 -44°; C5-C6-C8-C9 -119°; C8-C9-C10-O11 -3°, 1.79